Proton affinities (computed, isolated molecules, 298.15 K, ±0.4 kcal/mol):

O=Cc1nc[nH]n1

ion formed: atom | proton affinity (kcal/mol)
O=Cc1n[nH]c[nH+]1: N | 209.7
O=Cc1nc[nH][nH+]1: N | 198.3
[OH+]=Cc1nc[nH]n1: O | 196.6

CC(CS)C(=O)O

CC(CS)C(O)=[OH+]: O | 199.3

COC(=O)C(N)SC

COC(=O)C([NH3+])SC: N | 215.9
COC(=[OH+])C(N)SC: O | 205.8